# Calculated enthalpies of homolysis (isolated molecules, 298.15 K, ±0.5 kcal/mol)

## CC(=O)OCN=CCF

bond	radicals formed	enthalpy of homolysis (kcal/mol)
C-C	methyl radical ([CH3]) + O=[C]OCN=CCF	94.4
C-O	acetyl radical (C[C]=O) + [O]CN=CCF	97.7
C-O	CC([O])=O + [CH2]N=CCF	78.0
C-N	[CH2]OC(C)=O + [N]=CCF	77.1
C-C	[CH]=NCOC(C)=O + [CH2]F	91.4
C-F	[CH2]C=NCOC(C)=O + fluorine atom ([F])	99.7
C-H	[CH2]C(=O)OCN=CCF + hydrogen atom ([H])	98.6
C-H	CC(=O)O[CH]N=CCF + hydrogen atom ([H])	83.7
C-H	CC(=O)OCN=[C]CF + hydrogen atom ([H])	99.0
C-H	CC(=O)OCN=C[CH]F + hydrogen atom ([H])	87.7

## C=NC(=O)CC#N

bond	radicals formed	enthalpy of homolysis (kcal/mol)
C-N	C=[N] + N#CC[C]=O	75.4
C-C	C=N[C]=O + [CH2]C#N	60.3
C-C	[CH2]C(=O)N=C + [C]#N	112.1
C-H	[CH]=NC(=O)CC#N + hydrogen atom ([H])	99.3
C-H	C=NC(=O)[CH]C#N + hydrogen atom ([H])	90.4